# Bond dissociation enthalpy by substituent (calculated, gas phase, 298.15 K, ±0.5 kcal/mol)

| substituent | molecule | product | bond dissociation enthalpy (kcal/mol) |
| --- | --- | --- | --- |
| H | CC(=O)CC(O)c1ccc(C#N)cc1 | CC(=O)C[C](O)c1ccc(C#N)cc1 + [H] | 81.7 |
| mercapto | N#Cc1ccc(C(O)CC(=O)CS)cc1 | N#Cc1ccc([C](O)CC(=O)CS)cc1 + [H] | 81.8 |
| bromo | N#Cc1ccc(C(O)CC(=O)CBr)cc1 | N#Cc1ccc([C](O)CC(=O)CBr)cc1 + [H] | 81.9 |
| fluoro | N#Cc1ccc(C(O)CC(=O)CF)cc1 | N#Cc1ccc([C](O)CC(=O)CF)cc1 + [H] | 82.0 |
| difluoromethyl | N#Cc1ccc(C(O)CC(=O)CC(F)F)cc1 | N#Cc1ccc([C](O)CC(=O)CC(F)F)cc1 + [H] | 82.2 |
| aminomethyl | N#Cc1ccc(C(O)CC(=O)CCN)cc1 | N#Cc1ccc([C](O)CC(=O)CCN)cc1 + [H] | 82.3 |

| substituent | molecule | product | bond dissociation enthalpy (kcal/mol) |
| --- | --- | --- | --- |
| carbamoyl | N#Cc1ccc(C(N)=O)s1 | N#Cc1c[c]c(C(N)=O)s1 + [H] | 115.2 |
| 4-chlorophenyl | N#Cc1ccc(-c2ccc(Cl)cc2)s1 | N#Cc1c[c]c(-c2ccc(Cl)cc2)s1 + [H] | 115.9 |
| phenyl | N#Cc1ccc(-c2ccccc2)s1 | N#Cc1c[c]c(-c2ccccc2)s1 + [H] | 115.9 |
| 4-fluorophenyl | N#Cc1ccc(-c2ccc(F)cc2)s1 | N#Cc1c[c]c(-c2ccc(F)cc2)s1 + [H] | 115.9 |
| cyclopropyl | N#Cc1ccc(C2CC2)s1 | N#Cc1c[c]c(C2CC2)s1 + [H] | 115.9 |
| acetyl | CC(=O)c1ccc(C#N)s1 | CC(=O)c1[c]cc(C#N)s1 + [H] | 116.0 |
| isopropyl | CC(C)c1ccc(C#N)s1 | CC(C)c1[c]cc(C#N)s1 + [H] | 116.0 |
| ethyl | CCc1ccc(C#N)s1 | CCc1[c]cc(C#N)s1 + [H] | 116.1 |
| benzyl | N#Cc1ccc(Cc2ccccc2)s1 | N#Cc1c[c]c(Cc2ccccc2)s1 + [H] | 116.2 |
| H | 2-cyanothiophene (N#Cc1cccs1) | N#Cc1c[c]cs1 + [H] | 116.3 |
| acetoxy | CC(=O)Oc1ccc(C#N)s1 | CC(=O)Oc1[c]cc(C#N)s1 + [H] | 116.8 |
| acetamido | CC(=O)Nc1ccc(C#N)s1 | CC(=O)Nc1[c]cc(C#N)s1 + [H] | 116.8 |
| propynyl | CC#Cc1ccc(C#N)s1 | CC#Cc1[c]cc(C#N)s1 + [H] | 117.2 |
| carboxy | N#Cc1ccc(C(=O)O)s1 | N#Cc1c[c]c(C(=O)O)s1 + [H] | 117.6 |
| methylsulfonyl | CS(=O)(=O)c1ccc(C#N)s1 | CS(=O)(=O)c1[c]cc(C#N)s1 + [H] | 118.0 |
| nitro | N#Cc1ccc([N+](=O)[O-])s1 | N#Cc1c[c]c([N+](=O)[O-])s1 + [H] | 119.3 |

| substituent | molecule | product | bond dissociation enthalpy (kcal/mol) |
| --- | --- | --- | --- |
| ethynyl | C#CCC(O)CN=[N+]=[N-] | C#C[CH2] + [N-]=[N+]=NC[CH]O | 76.7 |
| acetamido | CC(=O)NCC(O)CN=[N+]=[N-] | [CH2]NC(C)=O + [N-]=[N+]=NC[CH]O | 83.5 |
| carbamoyl | [N-]=[N+]=NCC(O)CC(N)=O | [N-]=[N+]=NC[CH]O + [CH2]C(N)=O | 86.4 |
| methyl | CCC(O)CN=[N+]=[N-] | [CH2]C + [N-]=[N+]=NC[CH]O | 87.0 |
| nitro | [N-]=[N+]=NCC(O)C[N+](=O)[O-] | [N-]=[N+]=NC[CH]O + [CH2][N+](=O)[O-] | 87.7 |
| H | CC(O)CN=[N+]=[N-] | [CH3] + [N-]=[N+]=NC[CH]O | 88.0 |
| hydroxymethyl | [N-]=[N+]=NCC(O)CCO | [N-]=[N+]=NC[CH]O + [CH2]CO | 88.6 |
| benzyl | [N-]=[N+]=NCC(O)CCc1ccccc1 | [N-]=[N+]=NC[CH]O + [CH2]Cc1ccccc1 | 88.7 |